## Bond lengths and angles (computed, isolated molecules, atoms numbered as in the SMILES, hydrogens last)

### c1nncc2c1CN2

bond: length (Å)
C1:N2: 1.349
N2:N3: 1.328
N3:C4: 1.344
C4:C5: 1.381
C5:C6: 1.380
C6-C7: 1.518
C7-N8: 1.512
C6:C1: 1.373
N8-C5: 1.414

angle: value (degrees)
N2-C1-C6: 119.3
C1-N2-N3: 121.0
N2-N3-C4: 122.2
N3-C4-C5: 118.2
C4-C5-C6: 120.0
C4-C5-N8: 144.1
C6-C5-N8: 95.7
C5-C6-C7: 89.2
C5-C6-C1: 119.2
C7-C6-C1: 151.6
C6-C7-N8: 86.3
C7-N8-C5: 88.2

### FC(F)(F)NNc1cc[nH]n1

bond: length (Å)
F1-C2: 1.325
C2-F3: 1.350
C2-F4: 1.329
C2-N5: 1.409
N5-N6: 1.405
N6-C7: 1.401
C7:C8: 1.409
C8:C9: 1.376
C9:N10: 1.348
N10:N11: 1.351
N11:C7: 1.323

angle: value (degrees)
F1-C2-F3: 106.3
F1-C2-F4: 109.5
F1-C2-N5: 111.2
F3-C2-F4: 107.2
F3-C2-N5: 113.7
F4-C2-N5: 108.8
C2-N5-N6: 114.9
N5-N6-C7: 114.1
N6-C7-C8: 128.1
N6-C7-N11: 119.1
C8-C7-N11: 112.7
C7-C8-C9: 103.7
C8-C9-N10: 106.9
C9-N10-N11: 112.9